Binding of pairs of molecules, computed (isolated molecules, best geometry found, against the relaxed molecules far apart, machine-learned potential, ±0.1 kcal/mol):

pair                interaction energy (kcal/mol)  closest contact
C[C@@H]1CN1 with S  -4.5                           N···H 2.09 Å